Calculated enthalpies of homolysis (gas phase, 298.15 K, some bonds left out, ±2 kJ/mol)

CC(C)C1CCCC(O)N1:

bond	radicals formed	enthalpy of homolysis (kJ/mol)
C-C	[CH3] (methyl radical) + C[CH]C1CCCC(O)N1	366.0
C-C	C[CH]C (isopropyl radical) + OC1CCC[CH]N1	336.5
C-O	CC(C)C1CCC[CH]N1 + [OH] (hydroxyl radical)	391.3
C-H	[CH2]C(C)C1CCCC(O)N1 + [H] (hydrogen atom)	424.5
C-H	C[C](C)C1CCCC(O)N1 + [H] (hydrogen atom)	409.3
C-H	CC(C)[C]1CCCC(O)N1 + [H] (hydrogen atom)	381.5
C-H	CC(C)C1[CH]CCC(O)N1 + [H] (hydrogen atom)	417.2
C-H	CC(C)C1C[CH]CC(O)N1 + [H] (hydrogen atom)	412.9
C-H	CC(C)C1CC[CH]C(O)N1 + [H] (hydrogen atom)	421.9
C-H	CC(C)C1CCC[C](O)N1 + [H] (hydrogen atom)	392.5
O-H	CC(C)C1CCCC([O])N1 + [H] (hydrogen atom)	442.8
N-H	CC(C)C1CCCC(O)[N]1 + [H] (hydrogen atom)	394.9

CC(C)C1CCCC(S(C)(=O)=O)N1:

bond	radicals formed	enthalpy of homolysis (kJ/mol)
C-C	[CH3] (methyl radical) + C[CH]C1CCCC(S(C)(=O)=O)N1	367.8
C-C	C[CH]C (isopropyl radical) + CS(=O)(=O)C1CCC[CH]N1	341.6
C-S	CC(C)C1CCC[CH]N1 + C[S](=O)=O	281.1
C-S	CC(C)C1CCCC([S](=O)=O)N1 + [CH3] (methyl radical)	273.3
C-H	[CH2]C(C)C1CCCC(S(C)(=O)=O)N1 + [H] (hydrogen atom)	423.5
C-H	C[C](C)C1CCCC(S(C)(=O)=O)N1 + [H] (hydrogen atom)	407.7
C-H	CC(C)[C]1CCCC(S(C)(=O)=O)N1 + [H] (hydrogen atom)	384.5
C-H	CC(C)C1[CH]CCC(S(C)(=O)=O)N1 + [H] (hydrogen atom)	418.8
C-H	CC(C)C1C[CH]CC(S(C)(=O)=O)N1 + [H] (hydrogen atom)	414.5
C-H	CC(C)C1CCC[C](S(C)(=O)=O)N1 + [H] (hydrogen atom)	365.2
C-H	[CH2]S(=O)(=O)C1CCCC(C(C)C)N1 + [H] (hydrogen atom)	436.2
N-H	CC(C)C1CCCC(S(C)(=O)=O)[N]1 + [H] (hydrogen atom)	403.1

CC(C)C1CCCC(S)N1:

bond	radicals formed	enthalpy of homolysis (kJ/mol)
C-C	[CH3] (methyl radical) + C[CH]C1CCCC(S)N1	368.5
C-C	C[CH]C (isopropyl radical) + SC1CCC[CH]N1	338.0
C-S	CC(C)C1CCC[CH]N1 + [SH] (sulfanyl radical)	290.4
C-H	[CH2]C(C)C1CCCC(S)N1 + [H] (hydrogen atom)	422.3
C-H	C[C](C)C1CCCC(S)N1 + [H] (hydrogen atom)	402.3
C-H	CC(C)[C]1CCCC(S)N1 + [H] (hydrogen atom)	382.2
C-H	CC(C)C1[CH]CCC(S)N1 + [H] (hydrogen atom)	418.4
C-H	CC(C)C1C[CH]CC(S)N1 + [H] (hydrogen atom)	414.6
C-H	CC(C)C1CC[CH]C(S)N1 + [H] (hydrogen atom)	422.8
C-H	CC(C)C1CCC[C](S)N1 + [H] (hydrogen atom)	369.7
S-H	CC(C)C1CCCC([S])N1 + [H] (hydrogen atom)	369.4
N-H	CC(C)C1CCCC(S)[N]1 + [H] (hydrogen atom)	401.5

CC(C)C1CCCC([N+](=O)[O-])N1:

bond	radicals formed	enthalpy of homolysis (kJ/mol)
C-C	[CH3] (methyl radical) + C[CH]C1CCCC([N+](=O)[O-])N1	382.1
C-C	C[CH]C (isopropyl radical) + O=[N+]([O-])C1CCC[CH]N1	345.3
C-H	[CH2]C(C)C1CCCC([N+](=O)[O-])N1 + [H] (hydrogen atom)	438.2
C-H	C[C](C)C1CCCC([N+](=O)[O-])N1 + [H] (hydrogen atom)	417.7
C-H	CC(C)[C]1CCCC([N+](=O)[O-])N1 + [H] (hydrogen atom)	390.1
C-H	CC(C)C1[CH]CCC([N+](=O)[O-])N1 + [H] (hydrogen atom)	419.3
C-H	CC(C)C1C[CH]CC([N+](=O)[O-])N1 + [H] (hydrogen atom)	428.7
C-H	CC(C)C1CC[CH]C([N+](=O)[O-])N1 + [H] (hydrogen atom)	442.0
N-H	CC(C)C1CCCC([N+](=O)[O-])[N]1 + [H] (hydrogen atom)	415.0
C-N	CC(C)C1CCC[CH]N1 + O=[N+][O-]	250.6

CC(C)C1CCCCN1:

bond	radicals formed	enthalpy of homolysis (kJ/mol)
C-C	[CH3] (methyl radical) + C[CH]C1CCCCN1	365.5
C-C	C[CH]C (isopropyl radical) + [CH]1CCCCN1	335.5
C-H	[CH2]C(C)C1CCCCN1 + [H] (hydrogen atom)	422.5
C-H	C[C](C)C1CCCCN1 + [H] (hydrogen atom)	401.8
C-H	CC(C)[C]1CCCCN1 + [H] (hydrogen atom)	380.6
C-H	CC(C)C1[CH]CCCN1 + [H] (hydrogen atom)	418.6
C-H	CC(C)C1C[CH]CCN1 + [H] (hydrogen atom)	414.1
C-H	CC(C)C1CC[CH]CN1 + [H] (hydrogen atom)	418.8
C-H	CC(C)C1CCC[CH]N1 + [H] (hydrogen atom)	384.1
N-H	CC(C)C1CCCC[N]1 + [H] (hydrogen atom)	394.1

CC1CCCC(Br)N1:

bond	radicals formed	enthalpy of homolysis (kJ/mol)
C-C	[CH3] (methyl radical) + BrC1CCC[CH]N1	357.3
C-Br	CC1CCC[CH]N1 + [Br] (bromine atom)	295.3
C-H	[CH2]C1CCCC(Br)N1 + [H] (hydrogen atom)	428.5
C-H	C[C]1CCCC(Br)N1 + [H] (hydrogen atom)	387.9
C-H	CC1[CH]CCC(Br)N1 + [H] (hydrogen atom)	420.6
C-H	CC1C[CH]CC(Br)N1 + [H] (hydrogen atom)	417.7
C-H	CC1CCC[C](Br)N1 + [H] (hydrogen atom)	404.1
N-H	CC1CCCC(Br)[N]1 + [H] (hydrogen atom)	419.6

CC1CCCC(C(=O)O)N1:

bond	radicals formed	enthalpy of homolysis (kJ/mol)
C-C	[CH3] (methyl radical) + O=C(O)C1CCC[CH]N1	351.6
C-C	CC1CCC[CH]N1 + O=[C]O	356.0
C-O	CC1CCCC([C]=O)N1 + [OH] (hydroxyl radical)	451.5
C-H	[CH2]C1CCCC(C(=O)O)N1 + [H] (hydrogen atom)	428.5
C-H	C[C]1CCCC(C(=O)O)N1 + [H] (hydrogen atom)	382.5
C-H	CC1[CH]CCC(C(=O)O)N1 + [H] (hydrogen atom)	422.6
C-H	CC1C[CH]CC(C(=O)O)N1 + [H] (hydrogen atom)	414.7
C-H	CC1CC[CH]C(C(=O)O)N1 + [H] (hydrogen atom)	419.1
N-H	CC1CCCC(C(=O)O)[N]1 + [H] (hydrogen atom)	393.9

CC1CCCC(C)N1:

bond	radicals formed	enthalpy of homolysis (kJ/mol)
C-C	[CH3] (methyl radical) + CC1CCC[CH]N1	350.6
C-H	[CH2]C1CCCC(C)N1 + [H] (hydrogen atom)	427.4
C-H	C[C]1CCCC(C)N1 + [H] (hydrogen atom)	381.7
C-H	CC1[CH]CCC(C)N1 + [H] (hydrogen atom)	421.3
C-H	CC1C[CH]CC(C)N1 + [H] (hydrogen atom)	417.0
N-H	CC1CCCC(C)[N]1 + [H] (hydrogen atom)	399.8